**Geometry, computed (gas phase, Å, at the energy minimum)**

20
C9H8ClFO
C 1.266 -0.915 -1.767
C 1.054 -0.088 -0.674
C -0.673 1.805 1.039
C -0.134 2.996 1.280
C 0.538 -2.094 -1.876
H 1.984 -0.654 -2.531
H -0.791 0.031 2.191
H 1.611 0.836 -0.587
C -0.098 0.499 1.489
H -0.539 3.938 0.952
H -1.308 -1.891 0.940
H 0.836 0.686 2.014
O -1.865 1.767 0.362
Cl 0.793 -3.125 -3.243
C -0.389 -2.454 -0.911
C 0.129 -0.427 0.316
C -0.588 -1.613 0.181
H -0.944 -3.375 -1.012
F 0.990 3.103 2.018
H -1.874 0.974 -0.183

Structure: O/C(=C/F)Cc1ccc(Cl)cc1

17
C5H8O3S
C -0.169 -1.049 2.233
O 1.349 1.890 -1.267
O -1.830 0.067 -0.337
C 0.574 0.996 0.852
C -0.379 -0.272 -2.561
H -0.262 1.459 1.375
C 0.530 -0.521 1.019
H 0.094 -1.085 -2.018
H 0.221 -0.569 3.131
H -0.044 -2.125 2.296
H -1.188 -0.630 -3.191
H -1.227 -0.798 2.149
H 0.344 0.292 -3.147
O 1.075 -1.226 0.199
S -1.114 0.860 -1.371
H 1.514 1.372 1.252
C 0.513 1.339 -0.612

Structure: CC(=O)CC(=O)[S@@](C)=O

16
C4H6F3NOS
S 1.720 0.220 0.764
H 2.833 1.226 -1.122
H -0.532 1.891 0.756
F -3.068 -2.470 -0.898
H 3.609 1.594 0.427
H -1.049 -0.238 1.498
H 0.367 -0.040 -1.262
F -2.113 -2.466 1.034
O -2.060 -0.668 -0.280
C 2.655 1.507 -0.087
N -0.775 1.296 -0.029
F -0.920 -2.525 -0.747
C -2.035 -2.010 -0.221
C 0.258 0.255 -0.227
H 2.135 2.461 -0.042
C -1.026 -0.033 0.437

Structure: CS[C@@H]1N[C@H]1OC(F)(F)F

29
C8H18O3
H 0.468 2.009 0.537
C 0.210 -0.761 0.224
H 1.376 -3.007 -0.378
H -2.019 2.545 -1.146
H 0.304 0.689 2.440
C -0.795 0.369 0.006
H 0.950 2.813 -1.764
C 1.673 -2.162 -0.997
H -0.939 3.775 -0.492
C -1.500 -2.417 0.330
O 0.657 -1.166 -1.023
H -0.017 1.490 -2.425
H 2.014 0.318 2.720
H 0.788 -0.964 2.876
H 1.797 -2.486 -2.026
H 1.463 1.134 -1.541
O -0.358 -1.839 0.936
H -2.370 -1.763 0.406
H -1.449 0.078 -0.818
H -1.418 0.432 0.902
C -1.331 2.771 -0.328
H -1.904 2.776 0.600
O 1.324 -0.367 0.962
H -1.315 -2.650 -0.719
H 2.609 -1.754 -0.621
C -0.201 1.747 -0.285
C 1.079 -0.071 2.327
C 0.602 1.796 -1.579
H -1.701 -3.335 0.875

Structure: COC(CC(C)C)(OC)OC

39
C14H19FN4O
C -4.237 1.975 -1.664
O -2.301 3.477 1.022
C -3.093 2.206 -0.720
C -1.859 0.315 -1.777
H 1.476 2.170 0.924
H -2.662 0.130 -2.472
C 0.341 -0.277 -0.929
H -1.553 2.854 0.875
C -0.724 -0.462 -1.809
H 2.602 0.257 -2.123
H -0.149 -1.084 1.931
H 1.917 -1.094 -3.053
F -0.642 -1.439 -2.721
H -3.927 2.100 -2.703
H 2.509 -1.185 3.455
H 2.363 -1.439 1.722
H -0.125 1.347 2.613
C 1.833 -1.523 2.670
C 1.267 1.103 1.000
N -0.885 1.544 0.022
C 1.243 -2.503 -0.774
C 2.377 -0.807 -2.102
N 3.459 -3.775 -0.174
H -5.016 2.698 -1.444
H -4.648 0.971 -1.554
C 0.209 0.776 -0.015
C 0.792 0.787 2.424
N 1.515 -1.081 -0.953
H 2.178 0.558 0.765
N -3.276 3.178 0.115
H 0.817 -2.983 -1.661
C -1.908 1.333 -0.821
H 1.541 1.156 3.127
H 0.540 -2.625 0.050
C 2.480 -3.214 -0.426
H 1.629 -2.579 2.842
H 3.310 -1.354 -1.981
H 0.056 -0.812 3.642
C 0.553 -0.698 2.677

Structure: CCCCc1nc(/C(C)=N\O)cc(F)c1N(C)CC#N

31
C12H17NO
H -0.957 -1.381 0.815
H 1.870 1.714 0.921
C 4.567 0.719 -0.757
H -4.746 1.210 -1.012
H -2.799 -3.454 3.027
C 0.944 -0.117 -0.677
C 2.281 0.246 -1.239
H 4.622 1.521 -1.511
H 3.574 2.034 1.267
H -1.633 -2.123 2.855
H -5.149 -0.548 0.698
H -2.442 1.660 -1.804
H 2.168 1.069 -1.966
C -2.343 -2.762 2.327
N 3.237 0.586 -0.193
C -4.153 -0.332 0.338
H 2.689 -0.611 -1.781
C -3.079 -1.066 0.852
C -3.918 0.642 -0.613
C 2.857 1.818 0.476
H 2.835 2.674 -0.217
C -1.786 -0.818 0.415
C -1.547 0.173 -0.550
H -1.819 -3.323 1.551
H 5.278 0.948 0.035
C -0.197 0.478 -1.039
O -3.405 -2.004 1.781
H 4.864 -0.216 -1.228
H 0.952 -0.912 0.061
H -0.145 1.277 -1.772
C -2.621 0.897 -1.059

Structure: COc1cccc(/C=C/CN(C)C)c1